Electron affinities of radicals, calculated (gas phase, 298.15 K, from a machine-learned potential, ±0.6 kcal/mol):

radical: anion, electron affinity (kcal/mol)
Cc1ccc2c(c1)[N]C(C(C)C)=N2: Cc1ccc2nc(C(C)C)[n-]c2c1, 69.7
CC(C)(C)c1ccc([O])nn1: CC(C)(C)c1ccc([O-])nn1, 68.5
CSCc1cccc(B([O])O)c1: CSCc1cccc(B([O-])O)c1, 79.0
[CH2]C(=O)OCNCCO: [CH2-]C(=O)OCNCCO, 48.8
CC(=O)OCNCC[O]: CC(=O)OCNCC[O-], 52.7
[NH]C(C(=O)OCC(=O)O)C(F)(F)F: [NH-]C(C(=O)OCC(=O)O)C(F)(F)F, 51.2
N[C](C(=O)OCC(=O)O)C(F)(F)F: N[C-](C(=O)OCC(=O)O)C(F)(F)F, 60.5
NC(C(=O)O[CH]C(=O)O)C(F)(F)F: NC(C(=O)O[CH-]C(=O)O)C(F)(F)F, 53.4
NC(C(=O)OCC([O])=O)C(F)(F)F: NC(C(=O)OCC(=O)[O-])C(F)(F)F, 98.9